Computed tautomers (gas phase, 298.15 K, ±2 kJ/mol)

tautomer A: tautomer B, ΔH (A to B) (kJ/mol), ΔG (A to B) (kJ/mol), B at equilibrium (%)
- CCCOC(=O)CC(F)F: CCCOC(O)=CC(F)F, 97, 97, <1
- Sc1cccc(-c2ccccc2)c1: S=C1C=CC=C(c2ccccc2)C1, 102, 103, <1
- CP(C)C(=O)Cc1cccs1: CP(C)C(O)=Cc1cccs1, 21, 21, <1
- CC(=O)CC1C=CC2=CC=CC21: C=C(O)CC1C=CC2=CC=CC21, 53, 54, <1
- CC(=O)CC1C=CC2=CC=CC21: CC(O)=CC1C=CC2=CC=CC21, 47, 49, <1